Relaxed molecules, calculated positions (Å). Atoms in the order of the SMILES, hydrogens last

atom  x (Å)  y (Å)  z (Å)
N1    1.16   -3.96  1.93
C2    1.01   -3.06  0.87
C3    1.44   -1.74  0.99
C4    1.33   -0.86  -0.07
C5    0.79   -1.27  -1.30
C6    0.64   -0.35  -2.44
C7    0.28   0.94   -2.43
C8    -0.16  1.75   -1.28
C9    0.18   3.10   -1.21
C10   -0.22  3.89   -0.14
C11   -0.99  3.34   0.88
C12   -1.36  2.00   0.81
C13   -2.18  1.39   1.91
Cl14  -1.12  0.71   3.20
C15   -0.96  1.22   -0.26
C16   0.40   -2.60  -1.42
C17   0.50   -3.49  -0.36
H18   0.53   -4.74  1.90
H19   1.17   -3.53  2.83
H20   1.86   -1.40  1.93
H21   1.67   0.16   0.05
H22   0.86   -0.78  -3.41
H23   0.31   1.47   -3.37
H24   0.78   3.54   -2.00
H25   0.06   4.94   -0.10
H26   -1.30  3.95   1.71
H27   -2.82  2.12   2.40
H28   -2.78  0.56   1.55
H29   -1.26  0.18   -0.31
H30   0.00   -2.95  -2.37
H31   0.18   -4.52  -0.48

Bonds of each atom but hydrogen, with their lengths:
N1: C2 1.40, H18 1.00, H19 1.00
C2: N1 1.40, C3 1.39, C17 1.40
C3: C2 1.39, C4 1.38, H20 1.08
C4: C3 1.38, C5 1.40, H21 1.08
C5: C4 1.40, C6 1.47, C16 1.39
C6: C5 1.47, C7 1.34, H22 1.08
C7: C6 1.34, C8 1.47, H23 1.08
C8: C7 1.47, C9 1.39, C15 1.40
C9: C8 1.39, C10 1.39, H24 1.09
C10: C9 1.39, C11 1.39, H25 1.09
C11: C10 1.39, C12 1.39, H26 1.08
C12: C11 1.39, C13 1.50, C15 1.38
C13: C12 1.50, Cl14 1.80, H27 1.09, H28 1.09
Cl14: C13 1.80
C15: C8 1.40, C12 1.38, H29 1.08
C16: C5 1.39, C17 1.39, H30 1.09
C17: C2 1.40, C16 1.39, H31 1.09

Double bond: C6=C7
Aromatic bonds: C2:C3, C2:C17, C3:C4, C4:C5, C5:C16, C8:C9, C8:C15, C9:C10, C10:C11, C11:C12, C12:C15, C16:C17

SMILES: Nc1ccc(/C=C\c2cccc(CCl)c2)cc1

---

atom  x (Å)  y (Å)  z (Å)
C1    0.61   -2.88  -0.33
C2    0.30   -1.56  -1.07
C3    0.34   -0.84  0.30
C4    0.97   0.52   0.35
O5    0.70   1.34   1.49
C6    0.22   1.77   0.22
C7    -1.26  1.81   0.06
C8    -1.94  3.08   -0.13
O9    -1.70  2.22   -1.24
C10   1.15   -2.04  0.85
H11   -0.30  -3.40  -0.06
H12   1.29   -3.58  -0.81
H13   -0.62  -1.48  -1.65
H14   1.14   -1.25  -1.69
H15   -0.65  -0.82  0.76
H16   2.01   0.55   0.03
H17   0.73   2.63   -0.20
H18   -1.82  0.98   0.48
H19   -2.98  3.18   0.16
H20   -1.36  4.00   -0.12
H21   2.22   -1.86  0.74
H22   0.95   -2.37  1.86

Bonds of each atom but hydrogen, with their lengths:
C1: C2 1.54, C10 1.55, H11 1.08, H12 1.09
C2: C1 1.54, C3 1.55, H13 1.09, H14 1.09
C3: C2 1.55, C4 1.50, C10 1.55, H15 1.09
C4: C3 1.50, O5 1.43, C6 1.46, H16 1.09
O5: C4 1.43, C6 1.42
C6: C4 1.46, O5 1.42, C7 1.49, H17 1.08
C7: C6 1.49, C8 1.45, O9 1.43, H18 1.09
C8: C7 1.45, O9 1.42, H19 1.08, H20 1.09
O9: C7 1.43, C8 1.42
C10: C1 1.55, C3 1.55, H21 1.09, H22 1.08

SMILES: C1CC([C@@H]2O[C@@H]2[C@H]2CO2)C1

---

atom  x (Å)  y (Å)  z (Å)
C1    -0.05  0.11   0.22
C2    -0.16  -1.28  -0.05
C3    -0.26  -2.39  0.92
C4    -1.04  -2.23  2.15
O5    0.39   -2.16  2.17
N6    -0.19  -1.54  -1.33
O7    -0.10  -0.30  -1.96
C8    -0.01  0.65   -1.02
C9    0.11   2.04   -1.50
C10   1.26   2.86   -1.10
O11   -0.01  3.03   -0.48
H12   0.01   0.62   1.16
H13   -0.13  -3.38  0.51
H14   -1.46  -3.10  2.62
H15   -1.54  -1.29  2.33
H16   -0.39  2.26   -2.43
H17   1.58   3.67   -1.74
H18   2.02   2.41   -0.47

Bonds of each atom but hydrogen, with their lengths:
C1: C2 1.42, C8 1.35, H12 1.07
C2: C1 1.42, C3 1.48, N6 1.31
C3: C2 1.48, C4 1.47, O5 1.43, H13 1.08
C4: C3 1.47, O5 1.43, H14 1.07, H15 1.08
O5: C3 1.43, C4 1.43
N6: C2 1.31, O7 1.39
O7: N6 1.39, C8 1.34
C8: C1 1.35, O7 1.34, C9 1.48
C9: C8 1.48, C10 1.47, O11 1.43, H16 1.08
C10: C9 1.47, O11 1.42, H17 1.08, H18 1.08
O11: C9 1.43, C10 1.42

Aromatic bonds: C1:C2, C1:C8, C2:N6, N6:O7, O7:C8

SMILES: c1c([C@@H]2CO2)noc1[C@@H]1CO1

---

atom  x (Å)  y (Å)  z (Å)
C1    1.97   1.13   0.20
C2    0.62   0.99   -0.52
C3    -0.15  2.30   -0.40
C4    0.86   0.68   -2.00
C5    -0.18  -0.13  0.11
C6    -1.41  -0.07  0.73
C7    -1.86  -1.32  1.21
C8    -0.95  -2.30  0.95
N9    -1.07  -3.68  1.29
O10   -0.14  -4.42  0.97
O11   -2.09  -4.04  1.87
S12   0.45   -1.74  0.12
H13   2.54   1.95   -0.23
H14   1.82   1.34   1.26
H15   2.56   0.22   0.12
H16   0.44   3.10   -0.86
H17   -1.11  2.25   -0.91
H18   -0.32  2.57   0.65
H19   1.43   1.49   -2.46
H20   1.44   -0.24  -2.12
H21   -0.08  0.57   -2.53
H22   -1.97  0.85   0.82
H23   -2.79  -1.51  1.72

Bonds of each atom but hydrogen, with their lengths:
C1: C2 1.54, H13 1.09, H14 1.09, H15 1.09
C2: C1 1.54, C3 1.52, C4 1.53, C5 1.51
C3: C2 1.52, H16 1.10, H17 1.09, H18 1.10
C4: C2 1.53, H19 1.09, H20 1.09, H21 1.08
C5: C2 1.51, C6 1.38, S12 1.73
C6: C5 1.38, C7 1.41, H22 1.08
C7: C6 1.41, C8 1.36, H23 1.08
C8: C7 1.36, N9 1.43, S12 1.72
N9: C8 1.43, O10 1.23, O11 1.23
O10: N9 1.23
O11: N9 1.23
S12: C5 1.73, C8 1.72

Double bond: N9=O10
Aromatic bonds: C5:C6, C5:S12, C6:C7, C7:C8, C8:S12

SMILES: CC(C)(C)c1ccc([N+](=O)[O-])s1

---

atom  x (Å)  y (Å)  z (Å)
Cl1   3.50   1.51   -0.27
C2    1.77   1.36   -0.68
C3    0.84   1.09   0.46
C4    0.40   -0.07  -0.07
C5    -0.64  -1.04  0.29
C6    -1.55  -0.75  1.45
C7    -2.09  -0.66  0.05
C8    1.33   -0.01  -1.26
H9    1.54   2.22   -1.31
H10   0.60   1.66   1.35
H11   -0.40  -2.07  0.09
H12   -1.38  0.17   1.98
H13   -1.86  -1.59  2.06
H14   -2.76  -1.43  -0.29
H15   -2.27  0.33   -0.34
H16   0.86   0.03   -2.25
H17   2.13   -0.75  -1.27

Bonds of each atom but hydrogen, with their lengths:
Cl1: C2 1.78
C2: Cl1 1.78, C3 1.50, C8 1.55, H9 1.09
C3: C2 1.50, C4 1.35, H10 1.08
C4: C3 1.35, C5 1.47, C8 1.51
C5: C4 1.47, C6 1.50, C7 1.52, H11 1.08
C6: C5 1.50, C7 1.50, H12 1.08, H13 1.08
C7: C5 1.52, C6 1.50, H14 1.08, H15 1.08
C8: C2 1.55, C4 1.51, H16 1.10, H17 1.09

Double bond: C3=C4

SMILES: Cl[C@@H]1C=C(C2CC2)C1

---

atom  x (Å)  y (Å)  z (Å)
C1    3.01   -3.43  1.32
C2    3.44   -2.61  0.55
C3    3.93   -1.59  -0.37
C4    3.17   -0.27  -0.28
O5    3.77   0.78   -0.30
C6    1.70   -0.35  -0.21
C7    0.96   0.77   -0.17
C8    -0.50  0.86   -0.11
C9    -1.09  2.12   -0.13
C10   -2.47  2.27   -0.09
C11   -3.25  1.12   -0.03
N12   -4.71  1.26   0.02
O13   -5.37  0.23   0.07
O14   -5.17  2.39   0.00
C15   -2.69  -0.15  0.00
C16   -1.32  -0.28  -0.05
H17   2.64   -4.15  2.00
H18   3.83   -1.95  -1.40
H19   4.99   -1.38  -0.19
H20   1.25   -1.34  -0.19
H21   1.50   1.71   -0.18
H22   -0.46  3.00   -0.18
H23   -2.94  3.23   -0.11
H24   -3.34  -1.01  0.05
H25   -0.88  -1.26  -0.03

Bonds of each atom but hydrogen, with their lengths:
C1: C2 1.20, H17 1.06
C2: C1 1.20, C3 1.46
C3: C2 1.46, C4 1.53, H18 1.10, H19 1.10
C4: C3 1.53, O5 1.21, C6 1.47
O5: C4 1.21
C6: C4 1.47, C7 1.34, H20 1.09
C7: C6 1.34, C8 1.46, H21 1.08
C8: C7 1.46, C9 1.39, C16 1.41
C9: C8 1.39, C10 1.39, H22 1.08
C10: C9 1.39, C11 1.39, H23 1.07
C11: C10 1.39, N12 1.47, C15 1.39
N12: C11 1.47, O13 1.22, O14 1.22
O13: N12 1.22
O14: N12 1.22
C15: C11 1.39, C16 1.38, H24 1.08
C16: C8 1.41, C15 1.38, H25 1.07

Double bonds: C4=O5, C6=C7, N12=O13
Triple bond: C1#C2
Aromatic bonds: C8:C9, C8:C16, C9:C10, C10:C11, C11:C15, C15:C16

SMILES: C#CCC(=O)/C=C/c1ccc([N+](=O)[O-])cc1